**Conformers (computed, gas phase, atoms numbered as in the SMILES, hydrogens last, ±0.1 kcal/mol)**

O=S(=O)(N[C@@H]1CCNCN1)c1nccnn1:

| conformer | shape | ΔE (kcal/mol) |
| --- | --- | --- |
| 1 | O1-S2-N4-C5 174°; S2-N4-C5-C6 -120°; O1-S2-C11-N12 -59°; N4 on C5 equatorial; hydrogen bond N10-H···N16 2.29 Å | 0.00 |
| 2 | O1-S2-N4-C5 176°; S2-N4-C5-C6 -119°; O1-S2-C11-N12 -62°; N4 on C5 axial | 1.55 |
| 3 | O1-S2-N4-C5 164°; S2-N4-C5-C6 -179°; O1-S2-C11-N12 37°; N4 on C5 axial | 2.11 |
| 4 | O1-S2-N4-C5 -180°; S2-N4-C5-C6 11°; O1-S2-C11-N12 67°; N4 on C5 equatorial; hydrogen bond N10-H···N16 2.29 Å | 2.52 |
| 5 | O1-S2-N4-C5 49°; S2-N4-C5-C6 -68°; O1-S2-C11-N12 49°; N4 on C5 equatorial | 2.99 |

O=[N+]([O-])CCc1ccc(F)cc1:

| conformer | shape | ΔE (kcal/mol) |
| --- | --- | --- |
| 1 | O1-N2-C4-C5 52°; N2-C4-C5-C6 63°; C4-C5-C6-C7 85° | 0.00 |
| 2 | O1-N2-C4-C5 89°; N2-C4-C5-C6 180°; C4-C5-C6-C7 89° | 0.47 |